Reaction energies, calculated (isolated molecules, 298.15 K, ±2 to 5 kJ/mol):

reaction: heat of reaction (kJ/mol)
- CC=O + CCNC(=O)c1cccc(O)c1 → CC(=O)CNC(=O)c1cccc(O)c1 + C: -44
- COC(C)(O)CNC(=O)c1cccc(O)c1 → CC(=O)CNC(=O)c1cccc(O)c1 + CO: 33
- CC(=O)CNC(=O)c1cc(O)cc([N+](=O)[O-])c1 + O → CC(=O)CNC(=O)c1cccc(O)c1 + O[N+](=O)[O-]: 123
- CC(CNC(=O)c1cccc(O)c1)=NO + O → CC(=O)CNC(=O)c1cccc(O)c1 + NO: 39
- CC(=O)CNC(=O)c1cc(O)cc(Cl)c1 + Cl → CC(=O)CNC(=O)c1cccc(O)c1 + ClCl: 117
- CC(=O)CNC(=O)c1ccc(Cl)c(O)c1 + Cl → CC(=O)CNC(=O)c1cccc(O)c1 + ClCl: 125
- CC(=O)CN + O=C(O)c1cccc(O)c1 → CC(=O)CNC(=O)c1cccc(O)c1 + O: -28
- CC(O)(C#N)CNC(=O)c1cccc(O)c1 → CC(=O)CNC(=O)c1cccc(O)c1 + C#N: 49
- O=C1NC(c2ccco2)C1CCCCl → C=CCC1C(=O)NC1c1ccco1 + Cl: 62
- O=C1NC(c2ccco2)C1CC1CC=CCC1 → C=CCC1C(=O)NC1c1ccco1 + C=CC=C: 164
- C=CCC1C(=O)NC1c1ccc([N+](=O)[O-])o1 + O → C=CCC1C(=O)NC1c1ccco1 + O[N+](=O)[O-]: 106
- CC(Br)CC1C(=O)NC1c1ccco1 → C=CCC1C(=O)NC1c1ccco1 + Br: 82
- O=C1NC(c2ccco2)C1CCCO → C=CCC1C(=O)NC1c1ccco1 + O: 44
- C=C + CCC1C(=O)NC1c1ccco1 → C=CCC1C(=O)NC1c1ccco1 + C: -23
- C=CCC1C(=O)NC1(Cl)c1ccco1 + Cl → C=CCC1C(=O)NC1c1ccco1 + ClCl: 124
- C=CC + CC1C(=O)NC1c1ccco1 → C=CCC1C(=O)NC1c1ccco1 + C: -13
- CC(Br)C(OC(=O)CN(C)C)C1CO1 → C=CC(OC(=O)CN(C)C)C1CO1 + Br: 81
- C=CC(O)C1CO1 + CN(C)CC(=O)O → C=CC(OC(=O)CN(C)C)C1CO1 + O: -1
- C=CC(OC=O)C1CO1 + CCN(C)C → C=CC(OC(=O)CN(C)C)C1CO1 + C: -33
- CC(Cl)C(OC(=O)CN(C)C)C1CO1 → C=CC(OC(=O)CN(C)C)C1CO1 + Cl: 74
- CN(C)CC(=O)OC(C1CC=CCC1)C1CO1 → C=CC(OC(=O)CN(C)C)C1CO1 + C=CC=C: 175
- CN(C)CC(=O)OC(CCBr)C1CO1 → C=CC(OC(=O)CN(C)C)C1CO1 + Br: 81
- C=CC(OC(=O)CN(C)C)C(O)CO → C=CC(OC(=O)CN(C)C)C1CO1 + O: 97
- CN(C)CC(=O)OC(C(Br)CBr)C1CO1 → C=CC(OC(=O)CN(C)C)C1CO1 + BrBr: 117
- O=C(Nc1cc2ncccc2c([N+](=O)[O-])n1)c1cccs1 + O → O=C(Nc1cc2ncccc2cn1)c1cccs1 + O[N+](=O)[O-]: 108
- Cc1cccs1 + O=CNc1cc2ncccc2cn1 → O=C(Nc1cc2ncccc2cn1)c1cccs1 + C: -37
- Nc1cc2ncccc2cn1 + O=C(O)c1cccs1 → O=C(Nc1cc2ncccc2cn1)c1cccs1 + O: -6
- O=C(Nc1cc2ncccc2cn1)c1ccc(Cl)s1 + Cl → O=C(Nc1cc2ncccc2cn1)c1cccs1 + ClCl: 106
- O=C(Nc1cc2ncccc2cn1)c1ccc([N+](=O)[O-])s1 + O → O=C(Nc1cc2ncccc2cn1)c1cccs1 + O[N+](=O)[O-]: 105
- O=C(Nc1cc2ncc(Cl)cc2cn1)c1cccs1 + Cl → O=C(Nc1cc2ncccc2cn1)c1cccs1 + ClCl: 118
- CCOC(C)=S + CF → CC(=S)OCCF + C: -16
- CCF + COC(C)=S → CC(=S)OCCF + C: -13
- FCCOC(=S)CCl + Cl → CC(=S)OCCF + ClCl: 98
- CC(=S)OCC(F)Cl + Cl → CC(=S)OCCF + ClCl: 125
- NC(=O)c1cc(Cl)cc(C(=O)OCCl)c1 + Cl → NC(=O)c1cccc(C(=O)OCCl)c1 + ClCl: 112
- NC(=O)c1cccc(C(=O)OCCl)c1Cl + Cl → NC(=O)c1cccc(C(=O)OCCl)c1 + ClCl: 80
- N + O=C(O)c1cccc(C(=O)OCCl)c1 → NC(=O)c1cccc(C(=O)OCCl)c1 + O: -7
- Cc1cccc(C(=O)OCCl)c1 + NC=O → NC(=O)c1cccc(C(=O)OCCl)c1 + C: -38
- NC(=O)c1cccc(C(=O)OC(Cl)Cl)c1 + Cl → NC(=O)c1cccc(C(=O)OCCl)c1 + ClCl: 106
- Cc1cccc(C(N)=O)c1 + O=COCCl → NC(=O)c1cccc(C(=O)OCCl)c1 + C: -49
- NC(=O)c1cc(C(=O)OCCl)cc([N+](=O)[O-])c1 + O → NC(=O)c1cccc(C(=O)OCCl)c1 + O[N+](=O)[O-]: 116
- NC(=O)c1cccc(C(=O)OCO)c1 + Cl → NC(=O)c1cccc(C(=O)OCCl)c1 + O: 12